Enthalpies of isomers of C16H26BN3O4, calculated (isolated molecules, 298.15 K, machine-learned potential, ±4 kJ/mol):

isomer: ΔH relative to the lowest isomer listed (kJ/mol)
OC[C@@H]1CC[C@@]2([C@@H](O)c3nccnc3B(O)O)CCCNCC[C@@H]12: 130.0
N[C@@H]1[C@H](B(O)O)CCCC[C@@]1(CCO)NC(=O)Nc1ccccc1: 0.0